Bond dissociation enthalpies of Nc1cnnnc1, calculated (isolated molecules, 298.15 K, machine-learned potential, ±1.8 kJ/mol)

| bond | radicals formed | bond dissociation enthalpy (kJ/mol) |
| --- | --- | --- |
| C-H | Nc1[c]nnnc1 + hydrogen atom ([H]) | 442.3 |
| C-N | amino radical ([NH2]) + [c]1cnnnc1 | 441.2 |
| N-H | [NH]c1cnnnc1 + hydrogen atom ([H]) | 404.6 |